Calculated positions (Å), displacements from the relaxed shape (Å), forces (eV/Å, ±0.009) and work on the way back, half of force times distance (eV), distorted molecules. Atoms in the order of the SMILES, hydrogens last

## C=C[C@H]1CC[C@@H](C=C)C1=O

atom x y z dx dy dz Fx Fy Fz work
C1 -0.023 -2.312 -1.869 -0.101 -0.113 -0.151 6.035 8.405 9.349 1.485
C2 0.231 -1.964 -0.459 0.025 0.232 -0.066 -1.763 -6.217 0.258 0.752
C3 1.178 -1.051 0.544 0.178 0.161 0.119 -6.796 -4.048 -2.047 1.053
C4 1.690 -0.031 -0.252 0.025 0.044 0.096 4.730 1.383 -2.050 0.009
C5 0.528 0.873 -0.354 -0.053 -0.133 0.097 2.338 5.683 -2.582 0.565
C6 -0.079 0.919 0.974 0.005 -0.059 0.051 -2.614 0.668 0.734 0.008
C7 -1.609 1.460 1.129 -0.144 -0.070 0.071 9.184 3.499 -24.910 1.668
C8 -2.095 2.182 0.127 -0.004 -0.064 0.001 1.301 1.015 -0.684 0.035
C9 0.014 -0.536 1.491 0.004 -0.047 0.145 6.682 6.770 -8.258 0.744
O10 -0.650 -0.963 2.263 -0.050 0.037 0.012 -5.592 -5.273 7.354 -0.086
H11 -0.552 -3.034 -2.088 -0.025 -0.088 0.122 -4.936 -6.784 -2.344 -0.217
H12 0.504 -1.616 -2.390 -0.062 -0.147 -0.041 0.769 1.352 -2.852 0.065
H13 -0.194 -2.999 0.298 0.123 -0.057 0.104 0.875 3.331 -2.060 0.148
H14 1.638 -1.764 1.053 -0.059 0.007 0.000 3.000 -2.846 1.837 0.098
H15 2.516 0.395 0.424 0.009 0.087 0.195 -0.595 0.168 -1.635 0.155
H16 2.124 -0.418 -1.364 0.073 -0.033 -0.047 -0.916 1.175 3.226 0.129
H17 1.019 2.021 -0.595 0.035 0.037 0.112 -1.490 -2.857 0.396 0.057
H18 -0.035 0.676 -1.246 0.115 -0.055 -0.034 -0.846 -0.366 0.054 0.039
H19 0.628 1.568 1.544 0.058 0.071 -0.095 -0.764 -0.480 0.302 0.054
H20 -1.715 1.318 1.902 0.249 0.014 -0.091 -5.745 -3.926 24.139 1.841
H21 -2.943 2.737 0.421 0.150 0.124 0.132 -1.280 0.577 -0.628 0.102
H22 -1.490 2.514 -0.850 0.134 0.026 -0.031 -1.573 -1.227 2.403 0.159

Sum of the work: 8.861 eV. Energy above the relaxed shape: 9.080 eV

## C=C(C)C1=CCC[C@H]1c1ccc(C)cc1

atom x y z dx dy dz Fx Fy Fz work
C1 0.929 2.250 1.501 0.000 0.000 0.000 -0.004 -0.034 0.014 0.000
C2 -0.045 2.542 0.627 0.000 0.000 0.000 -0.022 -0.036 0.004 0.000
C3 -0.119 3.888 -0.034 0.000 0.000 0.000 -0.001 0.011 -0.010 0.000
C4 -1.069 1.559 0.273 0.000 0.000 0.000 0.025 0.046 0.011 0.000
C5 -2.031 1.720 -0.652 0.000 0.000 0.000 0.003 -0.011 0.014 0.000
C6 -2.885 0.495 -0.806 0.000 0.000 0.000 -0.030 0.017 -0.009 0.000
C7 -2.544 -0.308 0.458 0.000 0.000 0.000 -0.039 -0.023 0.019 0.000
C8 -1.136 0.171 0.881 0.000 0.000 0.000 0.018 0.026 -0.065 0.000
C9 -0.040 -0.750 0.388 0.000 0.000 0.000 0.314 -0.245 -0.204 0.000
C10 0.482 -1.728 1.233 0.000 0.000 0.000 -0.007 0.000 0.004 0.000
C11 1.456 -2.615 0.790 0.000 0.000 0.000 -0.109 0.302 -0.364 0.000
C12 1.940 -2.554 -0.516 0.000 0.000 0.000 0.026 0.996 -2.162 0.000
C13 2.977 -3.528 -1.004 0.000 0.000 0.000 0.057 -0.150 0.166 0.000
C14 1.466 -1.563 -1.480 0.045 0.010 -0.121 -3.840 -0.719 10.394 0.719
C15 0.449 -0.684 -0.917 0.000 0.000 0.000 1.442 -0.755 -1.833 0.000
H16 1.683 2.981 1.754 0.000 0.000 0.000 0.003 0.006 0.003 0.000
H17 1.005 1.276 1.965 0.000 0.000 0.000 -0.002 0.031 -0.011 0.000
H18 -0.028 3.794 -1.117 0.000 0.000 0.000 0.002 0.001 -0.003 0.000
H19 -1.075 4.372 0.170 0.000 0.000 0.000 0.002 0.002 0.001 0.000
H20 0.679 4.536 0.322 0.000 0.000 0.000 -0.003 -0.001 0.003 0.000
H21 -2.160 2.610 -1.252 0.000 0.000 0.000 -0.001 0.004 -0.006 0.000
H22 -3.949 0.724 -0.880 0.000 0.000 0.000 0.013 -0.004 0.007 0.000
H23 -2.614 -0.048 -1.716 0.000 0.000 0.000 0.009 -0.006 -0.007 0.000
H24 -2.583 -1.386 0.309 0.000 0.000 0.000 0.005 0.009 0.003 0.000
H25 -3.255 -0.049 1.245 0.000 0.000 0.000 0.014 -0.002 -0.013 0.000
H26 -1.064 0.218 1.970 0.000 0.000 0.000 0.009 -0.009 -0.010 0.000
H27 0.126 -1.791 2.255 0.000 0.000 0.000 -0.001 -0.004 0.003 0.000
H28 1.851 -3.358 1.471 0.000 0.000 0.000 0.036 -0.012 -0.068 0.000
H29 2.506 -4.404 -1.453 0.000 0.000 0.000 0.010 -0.001 0.007 0.000
H30 3.606 -3.873 -0.186 0.000 0.000 0.000 0.043 -0.042 -0.008 0.000
H31 3.616 -3.073 -1.759 0.000 0.000 0.000 0.005 -0.011 0.014 0.000
H32 1.793 -1.495 -2.373 0.000 0.000 0.000 2.195 0.469 -6.002 0.000
H33 0.078 0.082 -1.586 0.000 0.000 0.000 -0.173 0.148 0.107 0.000

Sum of the work: 0.719 eV. Energy above the relaxed shape: 0.670 eV

## O=C(O)[C@H](O)[C@H](O)CC(F)(F)F

atom x y z dx dy dz Fx Fy Fz work
O1 -0.594 -2.770 1.995 0.000 0.000 0.000 0.026 -0.205 0.014 0.000
C2 -0.729 -1.590 1.808 0.000 0.000 0.000 -0.026 0.302 -0.004 0.000
O3 -0.853 -0.718 2.801 0.000 0.000 0.000 0.014 -0.166 0.009 0.000
C4 -0.797 -1.044 0.380 0.000 0.000 0.000 0.067 -0.392 -0.074 0.000
O5 -0.471 -2.067 -0.513 0.000 0.000 0.000 0.247 -3.789 2.278 0.000
C6 0.132 0.148 0.158 0.000 0.000 0.000 0.035 -0.009 0.017 0.000
O7 -0.380 1.185 0.996 0.000 0.000 0.000 0.015 0.055 0.019 0.000
C8 0.124 0.551 -1.307 0.000 0.000 0.000 -0.014 0.042 0.006 0.000
C9 1.203 1.542 -1.643 0.000 0.000 0.000 -0.033 -0.021 0.026 0.000
F10 2.424 1.028 -1.468 0.000 0.000 0.000 0.012 0.008 0.009 0.000
F11 1.116 1.960 -2.903 0.000 0.000 0.000 0.003 0.006 -0.025 0.000
F12 1.137 2.643 -0.858 0.000 0.000 0.000 0.013 -0.005 -0.004 0.000
H13 -0.826 0.182 2.430 0.000 0.000 0.000 -0.001 0.033 -0.046 0.000
H14 -1.824 -0.691 0.218 0.000 0.000 0.000 -0.034 0.000 0.020 0.000
H15 -0.413 -3.031 0.132 0.010 -0.160 0.108 -0.317 4.199 -2.250 0.459
H16 1.145 -0.127 0.464 0.000 0.000 0.000 0.002 0.003 -0.001 0.000
H17 0.170 1.968 0.905 0.000 0.000 0.000 -0.020 -0.027 0.002 0.000
H18 -0.838 0.995 -1.563 0.000 0.000 0.000 0.018 -0.013 0.003 0.000
H19 0.287 -0.328 -1.925 0.000 0.000 0.000 -0.007 -0.021 0.000 0.000

Sum of the work: 0.459 eV. Energy above the relaxed shape: 0.575 eV